## Tautomers (computed, isolated molecules, 298.15 K, ±0.5 kcal/mol)

{"tautomer_a": "COc1cccc(C(=O)CBr)c1", "tautomer_b": "COc1cccc(C(O)=CBr)c1", "delta_h_a_to_b_kcal_per_mol": 7.9, "delta_g_a_to_b_kcal_per_mol": 7.9}